Molecules relaxed and distorted, computed positions (Å). Atoms in the order of the SMILES, hydrogens last

C#CCC(O)(O)[N+](=O)[O-]

Relaxed:
atom,x (Å),y (Å),z (Å)
C1,0.171,-1.345,2.318
C2,0.046,-0.343,1.663
C3,-0.120,0.833,0.820
C4,0.169,0.531,-0.642
O5,1.444,0.118,-0.895
O6,-0.168,1.629,-1.385
N7,-0.782,-0.654,-1.061
O8,-1.971,-0.463,-0.953
O9,-0.245,-1.680,-1.461
H10,0.278,-2.222,2.906
H11,-1.133,1.224,0.893
H12,0.577,1.620,1.105
H13,1.399,-0.830,-1.101
H14,0.333,1.583,-2.206

0.980 eV higher:
atom,x (Å),y (Å),z (Å)
C1,0.171,-1.345,2.318
C2,0.046,-0.343,1.663
C3,0.082,0.755,0.805
C4,0.169,0.531,-0.642
O5,1.444,0.118,-0.895
O6,-0.168,1.629,-1.385
N7,-0.782,-0.654,-1.061
O8,-1.971,-0.463,-0.953
O9,-0.245,-1.680,-1.461
H10,0.278,-2.222,2.906
H11,-1.133,1.224,0.893
H12,0.577,1.620,1.105
H13,1.399,-0.830,-1.101
H14,0.333,1.583,-2.206

CCC#Cc1ccc(F)cc1

Relaxed:
atom,x (Å),y (Å),z (Å)
C1,0.979,3.340,-1.835
C2,-0.408,2.851,-1.420
C3,-0.364,1.548,-0.759
C4,-0.301,0.472,-0.212
C5,-0.243,-0.801,0.439
C6,-1.413,-1.420,0.891
C7,-1.365,-2.654,1.523
C8,-0.134,-3.261,1.698
F9,-0.082,-4.455,2.309
C10,1.044,-2.680,1.264
C11,0.983,-1.446,0.634
H12,1.626,3.439,-0.966
H13,1.442,2.636,-2.524
H14,0.908,4.308,-2.327
H15,-0.870,3.573,-0.745
H16,-1.055,2.783,-2.295
H17,-2.362,-0.925,0.743
H18,-2.260,-3.144,1.879
H19,1.982,-3.190,1.422
H20,1.890,-0.973,0.286

6.615 eV higher:
atom,x (Å),y (Å),z (Å)
C1,0.927,3.331,-1.884
C2,-0.587,2.943,-1.394
C3,-0.341,1.456,-0.623
C4,-0.347,0.437,-0.101
C5,-0.076,-0.837,0.617
C6,-1.483,-1.287,0.920
C7,-1.276,-2.522,1.470
C8,-0.207,-3.135,1.708
F9,0.060,-4.274,2.260
C10,0.969,-2.576,1.240
C11,0.989,-1.405,0.627
H12,1.776,3.433,-1.053
H13,1.566,2.525,-2.623
H14,0.877,4.410,-2.361
H15,-0.946,3.632,-0.749
H16,-1.039,2.493,-2.324
H17,-2.427,-0.995,0.720
H18,-2.103,-3.218,1.816
H19,2.049,-3.189,1.522
H20,1.937,-0.940,0.399